**Bond lengths and angles, calculated (isolated molecules, atoms numbered as in the SMILES, hydrogens last)**

**F[C@H]1CCCOC[C@H]1Cl**

bond,length (Å)
F1-C2,1.391
C2-C3,1.522
C3-C4,1.531
C4-C5,1.524
C5-O6,1.421
O6-C7,1.408
C7-C8,1.522
C8-Cl9,1.790
C8-C2,1.518

angle,value (degrees)
F1-C2-C3,109.8
F1-C2-C8,109.8
C3-C2-C8,113.0
C2-C3-C4,116.3
C3-C4-C5,115.5
C4-C5-O6,113.2
C5-O6-C7,113.2
O6-C7-C8,112.1
C7-C8-Cl9,107.4
C7-C8-C2,115.7
Cl9-C8-C2,110.0

**F[C@H]1CCCSCC1**

bond,length (Å)
F1-C2,1.401
C2-C3,1.521
C3-C4,1.528
C4-C5,1.521
C5-S6,1.809
S6-C7,1.811
C7-C8,1.524
C8-C2,1.518

angle,value (degrees)
F1-C2-C3,108.2
F1-C2-C8,106.3
C3-C2-C8,116.2
C2-C3-C4,113.8
C3-C4-C5,115.8
C4-C5-S6,115.8
C5-S6-C7,98.9
S6-C7-C8,115.9
C7-C8-C2,115.1

**FC(F)N1CC[C@H](F)[C@H]1/N=N/c1cccc2ncncc12**

bond,length (Å)
F1-C2,1.350
C2-F3,1.374
C2-N4,1.398
N4-C5,1.470
C5-C6,1.521
C6-C7,1.514
C7-F8,1.388
C7-C9,1.526
C9-N10,1.473
N10=N11,1.244
N11-C12,1.427
C12:C13,1.374
C13:C14,1.409
C14:C15,1.373
C15:C16,1.413
C16:N17,1.363
N17:C18,1.309
C18:N19,1.361
N19:C20,1.312
C20:C21,1.417
C9-N4,1.454
C21:C12,1.419
C21:C16,1.410

angle,value (degrees)
F1-C2-F3,105.4
F1-C2-N4,109.9
F3-C2-N4,113.0
C2-N4-C5,116.3
C2-N4-C9,116.9
C5-N4-C9,110.9
N4-C5-C6,102.2
C5-C6-C7,102.2
C6-C7-F8,109.0
C6-C7-C9,103.8
F8-C7-C9,108.0
C7-C9-N10,108.4
C7-C9-N4,104.5
N10-C9-N4,108.4

**F[C@H]1CCN[C@H](/N=C/[C@@H]2CSSC[C@H]3CCNC[C@H]32)C1**

bond,length (Å)
F1-C2,1.403
C2-C3,1.515
C3-C4,1.527
C4-N5,1.459
N5-C6,1.455
C6-N7,1.449
N7=C8,1.270
C8-C9,1.509
C9-C10,1.524
C10-S11,1.818
S11-S12,2.029
S12-C13,1.814
C13-C14,1.525
C14-C15,1.527
C15-C16,1.521
C16-N17,1.457
N17-C18,1.459
C18-C19,1.533
C6-C20,1.529
C20-C2,1.514
C19-C9,1.563
C19-C14,1.547

angle,value (degrees)
F1-C2-C3,108.2
F1-C2-C20,108.1
C3-C2-C20,112.1
C2-C3-C4,110.8
C3-C4-N5,113.7
C4-N5-C6,111.6
N5-C6-N7,108.0
N5-C6-C20,113.1
N7-C6-C20,108.2
C6-N7-C8,116.4
N7-C8-C9,122.3
C8-C9-C10,108.3
C8-C9-C19,112.7
C10-C9-C19,113.7